Geometry, calculated (gas phase, Å, at the energy minimum)

37
C14H16N2O4S
H -2.9442 0.2160 2.5635
C 1.4125 -0.7931 -1.0494
H -4.6029 -2.2816 -0.9749
O 3.4939 0.5226 -1.8316
N 1.4410 -2.3239 0.8515
H -1.0511 -2.7535 0.1763
C 0.7045 -0.1600 -2.0682
C -3.5554 -2.1528 -0.7478
H -1.7800 1.3526 0.6664
O 0.0833 1.0339 1.4733
H -0.6424 3.7585 0.4174
C 2.0801 1.8878 0.3838
C -1.3138 1.2556 1.6513
H -3.1270 -1.2590 -2.5845
H 1.2250 0.5556 -2.6877
H 2.6976 0.2273 1.4018
C -0.5663 -2.0081 -0.4418
H -1.3928 -0.0072 3.3842
C 0.7114 2.0106 0.7917
H -1.4592 2.1908 2.1998
O 3.8249 -1.3656 -0.2484
C -1.2897 -1.3580 -1.4379
C -0.6364 -0.4401 -2.2680
C 0.7834 -1.7346 -0.2120
H -1.7118 -0.8367 1.8538
O 1.3071 3.8531 -0.3084
N 2.9103 0.7601 0.5652
S 3.0520 -0.2616 -0.7306
C 0.2859 3.2251 0.3555
H 3.2700 3.3645 -0.7776
C -2.7258 -1.5981 -1.6365
C -1.8742 0.0828 2.4126
H 2.4352 -2.4455 0.7274
H 0.9767 -3.1294 1.2336
H -1.1844 0.0596 -3.0545
H -3.2187 -2.4811 0.2259
C 2.3808 3.0335 -0.2753
SMILES: C=Cc1ccc(S(=O)(=O)Nc2cocc2OCC)c(N)c1

46
C17H24N2O2S
H -1.5401 2.0032 0.6031
H 2.5099 -2.6854 -1.3087
H -4.5150 0.4668 3.2145
H 4.4186 0.2566 -2.4484
H -0.2409 -0.8952 -1.9236
C -2.7436 -1.5072 2.1598
H -3.0487 2.2132 0.0464
O 0.3898 1.3459 -2.3374
H -0.2306 3.5570 -1.2148
C 2.5414 -0.5232 -1.7254
H 3.8223 -1.8136 -0.5225
H 0.4218 1.0497 1.6531
C 1.3004 0.4273 1.7403
C 0.9198 1.2218 -1.2558
H -1.4565 0.6193 -1.5167
H 1.3809 3.7031 -1.9534
H 1.1243 4.2612 -0.2756
C -1.9417 -0.3863 0.1829
O 1.2047 2.2578 -0.4720
H -1.5417 -3.1186 2.8892
C -2.9189 -0.5282 1.1842
H -4.4902 0.5421 0.1452
C -4.1440 0.2818 1.1401
C 0.8389 3.5333 -1.0266
C 3.2114 -1.8619 -1.4234
H -5.7666 1.2305 2.0909
H 3.2219 1.5113 -2.1538
C 1.8740 -0.1583 0.6907
C -4.8457 0.6781 2.2062
H 1.7105 0.2922 2.7311
H 2.7436 -0.7745 0.8771
C 1.3869 -0.1429 -0.7370
C 3.6124 0.5643 -1.7831
H 2.0675 -0.5915 -2.7076
C -0.8324 -1.2502 0.1226
N -2.1076 1.9801 -0.2404
H 0.2304 -4.1505 2.0238
H 4.0396 0.7382 -0.7941
H 0.6399 -2.1391 -1.1000
S 0.6597 -3.3570 1.0383
N -2.1245 0.6464 -0.7631
C 0.2092 -1.1490 -0.9639
H -3.5023 -1.6372 2.9193
C -0.7149 -2.2446 1.1055
H 3.8775 -2.1119 -2.2489
C -1.6513 -2.3547 2.1322
SMILES: C=Cc1ccc(S)c(C[C@](C=C)(C(=O)OC)C(C)C)c1NN